Calculated conformers of CC(C)CC(=O)Nc1cccc(Cl)c1 (isolated molecules, atoms numbered as in the SMILES, hydrogens last, ±0.4 kJ/mol):

{"conformer": "1", "shape": "C1-C2-C4-C5 -174°; C2-C4-C5-O6 53°; C4-C5-N7-C8 180°; C5-N7-C8-C9 0°", "energy_above_the_lowest_kj_per_mol": 0.0}
{"conformer": "2", "shape": "C1-C2-C4-C5 -63°; C2-C4-C5-O6 -50°; C4-C5-N7-C8 179°; C5-N7-C8-C9 -179°", "energy_above_the_lowest_kj_per_mol": 0.3}
{"conformer": "3", "shape": "C1-C2-C4-C5 174°; C2-C4-C5-O6 -54°; C4-C5-N7-C8 -180°; C5-N7-C8-C9 180°", "energy_above_the_lowest_kj_per_mol": 0.3}
{"conformer": "4", "shape": "C1-C2-C4-C5 -179°; C2-C4-C5-O6 -103°; C4-C5-N7-C8 -176°; C5-N7-C8-C9 -3°", "energy_above_the_lowest_kj_per_mol": 3.1}
{"conformer": "5", "shape": "C1-C2-C4-C5 -64°; C2-C4-C5-O6 -81°; C4-C5-N7-C8 -176°; C5-N7-C8-C9 -4°", "energy_above_the_lowest_kj_per_mol": 4.8}